One bond to hydrogen stretched or pressed: computed positions (nm) and forces (kJ/mol/nm, ±9); atoms in the order of the SMILES, hydrogens last

molecule	bond	relaxed length (nm)	length (nm)	force on H, away from its neighbour (kJ/mol/nm)	energy above the relaxed shape (kJ/mol)
CCC1=C[C@H](OC(F)(F)F)C1	C5–H18	0.1089	0.0959	6111	34.8
O=C(COc1ccccc1)C[C@H](O)B(O)O	O13–H27	0.0961	0.1248	-5523	110.3
N#CCCC(=O)O/N=C\c1ccc([N+](=O)[O-])cc1	C11–H24	0.1075	0.0989	3909	15.5
CN(C)C(=O)CCC(=O)c1ccc(Cl)cc1	C7–H26	0.1094	0.1312	-3703	49.6
C=C[C@H](CF)OC/C=C/SC	C11–H24	0.1089	0.1001	3561	14.1
C#CC(=O)CCC(=O)CO	C1–H11	0.1062	0.1168	-3050	17.9

## CCC1=C[C@H](OC(F)(F)F)C1

atom x y z Fx Fy Fz
C1 0.1315 0.0848 0.2799 -18 -29 -8
C2 -0.0072 0.0739 0.2184 -8 -12 18
C3 -0.0053 0.0177 0.0810 20 15 48
C4 0.0913 -0.0277 -0.0007 26 77 50
C5 -0.0056 -0.0727 -0.1057 303 5769 885
O6 0.0148 -0.0068 -0.2321 -9 94 -125
C7 -0.0565 -0.0563 -0.3335 44 57 70
F8 -0.1880 -0.0593 -0.3077 -16 -4 1
F9 -0.0370 0.0194 -0.4400 1 10 -23
F10 -0.0216 -0.1817 -0.3650 -1 -39 19
C11 -0.1178 -0.0129 -0.0162 24 51 14
H12 0.1952 0.1498 0.2202 11 11 -10
H13 0.1792 -0.0131 0.2852 -8 12 4
H14 0.1266 0.1255 0.3806 0 6 7
H15 -0.0554 0.1720 0.2151 3 -11 -1
H16 -0.0719 0.0114 0.2806 10 10 -9
H17 0.1988 -0.0354 0.0061 -18 5 -2
H18 -0.0111 -0.1673 -0.1204 -362 -6027 -940
H19 -0.1649 0.0743 -0.0612 -5 6 -1
H20 -0.1944 -0.0829 0.0173 2 0 1

## O=C(COc1ccccc1)C[C@H](O)B(O)O

atom x y z Fx Fy Fz
O1 -0.0536 -0.0598 0.2527 7 -17 20
C2 -0.0961 -0.0146 0.1479 7 16 -26
C3 -0.2014 -0.0943 0.0724 -2 3 0
O4 -0.2089 -0.0640 -0.0648 -3 -9 -8
C5 -0.1076 -0.1102 -0.1445 7 -8 46
C6 -0.1200 -0.0806 -0.2800 4 8 -42
C7 -0.0221 -0.1222 -0.3688 -7 9 11
C8 0.0888 -0.1933 -0.3235 5 -1 -17
C9 0.1004 -0.2223 -0.1885 13 -10 -1
C10 0.0027 -0.1811 -0.0978 -10 -2 7
C11 -0.0549 0.1177 0.0905 1 5 -17
C12 0.0156 0.2123 0.1879 283 140 8
O13 0.0118 0.3420 0.1284 4777 2149 83
B14 0.1634 0.1696 0.2280 -195 -70 1
O15 0.1952 0.0519 0.2861 62 -2 18
O16 0.2610 0.2613 0.2018 73 11 1
H17 -0.1852 -0.2007 0.0906 1 6 2
H18 -0.2983 -0.0668 0.1142 -1 1 0
H19 -0.2065 -0.0252 -0.3133 -4 2 3
H20 -0.0325 -0.0988 -0.4738 2 -2 -1
H21 0.1651 -0.2254 -0.3930 -2 -2 8
H22 0.1860 -0.2772 -0.1519 -8 6 -3
H23 0.0146 -0.2051 0.0068 0 2 -2
H24 -0.1442 0.1671 0.0515 -15 3 -8
H25 0.0070 0.0977 0.0025 7 0 -12
H26 -0.0447 0.2149 0.2797 0 15 30
H27 0.1275 0.3886 0.1327 -5033 -2286 -95
H28 0.1160 -0.0024 0.2986 -3 11 -8
H29 0.3478 0.2312 0.2292 34 21 2

## N#CCCC(=O)O/N=C\c1ccc([N+](=O)[O-])cc1

atom x y z Fx Fy Fz
N1 -0.6772 -0.1378 -0.0459 -9 -6 2
C2 -0.5840 -0.0928 -0.0973 14 10 -9
C3 -0.4641 -0.0366 -0.1593 2 -11 20
C4 -0.3429 -0.0553 -0.0684 -8 -29 -2
C5 -0.2215 0.0053 -0.1331 22 43 -49
O6 -0.2204 0.0598 -0.2395 -11 -19 24
O7 -0.1025 -0.0013 -0.0653 70 1 23
N8 -0.1119 -0.0686 0.0577 -10 2 -2
C9 -0.0002 -0.0705 0.1204 -26 -6 -9
C10 0.1332 -0.0169 0.0908 75 7 42
C11 0.1709 0.0497 -0.0267 2488 -559 2769
C12 0.3010 0.0956 -0.0419 8 -32 74
C13 0.3923 0.0749 0.0603 15 8 -28
N14 0.5300 0.1238 0.0435 -21 -12 37
O15 0.5572 0.1805 -0.0611 10 12 -26
O16 0.6080 0.1047 0.1355 3 -1 -5
C17 0.3587 0.0095 0.1776 -22 3 1
C18 0.2286 -0.0361 0.1917 3 -23 33
H19 -0.4478 -0.0850 -0.2554 3 6 2
H20 -0.4807 0.0690 -0.1794 -4 3 -4
H21 -0.3241 -0.1606 -0.0482 -3 8 -2
H22 -0.3585 -0.0090 0.0289 -4 6 6
H23 -0.0096 -0.1229 0.2149 1 7 -3
H24 0.1056 0.0644 -0.0995 -2598 572 -2864
H25 0.3321 0.1468 -0.1315 -1 5 -11
H26 0.4328 -0.0045 0.2547 -4 -2 -7
H27 0.2002 -0.0875 0.2825 8 8 -13

## CN(C)C(=O)CCC(=O)c1ccc(Cl)cc1

atom x y z Fx Fy Fz
C1 0.0377 -0.2933 -0.2912 20 15 -28
N2 0.0613 -0.2878 -0.1486 -4 16 0
C3 0.1719 -0.3675 -0.0996 -1 16 26
C4 0.0049 -0.1952 -0.0665 26 -16 22
O5 0.0342 -0.1861 0.0519 -15 20 15
C6 -0.1001 -0.1037 -0.1275 -168 94 -104
C7 -0.1340 0.0076 -0.0306 -2413 1615 -1056
C8 -0.0174 0.1029 -0.0144 -220 151 -34
O9 0.0754 0.1016 -0.0927 37 -47 -36
C10 -0.0201 0.2014 0.0978 3 1 4
C11 -0.1288 0.2136 0.1843 24 18 21
C12 -0.1276 0.3075 0.2867 8 -8 6
C13 -0.0163 0.3890 0.3021 -7 -18 3
Cl14 -0.0133 0.5051 0.4302 -5 6 -6
C15 0.0933 0.3786 0.2170 18 6 -14
C16 0.0905 0.2849 0.1150 -22 -6 18
H17 0.0506 -0.3961 -0.3246 -7 4 6
H18 -0.0635 -0.2627 -0.3154 -3 -8 -4
H19 0.1079 -0.2303 -0.3465 -12 -12 12
H20 0.1540 -0.4730 -0.1204 -3 -2 -2
H21 0.1810 -0.3521 0.0074 -3 -7 -18
H22 0.2650 -0.3376 -0.1484 -4 -1 3
H23 -0.1894 -0.1622 -0.1508 22 6 8
H24 -0.0629 -0.0614 -0.2206 -4 -5 -3
H25 -0.1609 -0.0337 0.0665 -153 105 -70
H26 -0.2365 0.0769 -0.0742 2902 -1930 1251
H27 -0.2154 0.1501 0.1729 -15 -10 -12
H28 -0.2112 0.3174 0.3543 3 1 -10
H29 0.1787 0.4432 0.2313 -9 -8 2
H30 0.1740 0.2744 0.0472 5 2 -4

## C=C[C@H](CF)OC/C=C/SC

atom x y z Fx Fy Fz
C1 -0.0043 0.3198 0.0957 -2 16 5
C2 0.0326 0.2094 0.1604 -16 -13 -23
C3 0.0026 0.0709 0.1113 27 -6 -6
C4 -0.0833 -0.0033 0.2107 -25 14 25
F5 -0.1253 -0.1239 0.1568 -7 -18 -12
O6 0.1222 -0.0045 0.0969 -2 19 -15
C7 0.1940 0.0271 -0.0210 -2 -9 21
C8 0.1378 -0.0384 -0.1439 -23 -19 22
C9 0.0469 -0.1361 -0.1397 9 8 -6
S10 -0.0091 -0.2217 -0.2814 39 18 -34
C11 -0.1732 -0.2689 -0.2238 -296 1714 -2904
H12 -0.0591 0.3141 0.0025 1 0 0
H13 0.0187 0.4182 0.1340 0 -4 -3
H14 0.0887 0.2159 0.2529 12 -1 19
H15 -0.0508 0.0760 0.0158 2 -1 -5
H16 -0.1719 0.0551 0.2352 13 -1 -3
H17 -0.0263 -0.0250 0.3010 5 -2 1
H18 0.2962 -0.0068 -0.0035 -6 4 -7
H19 0.1979 0.1356 -0.0351 -1 4 -3
H20 0.1765 -0.0037 -0.2391 4 -1 -11
H21 0.0075 -0.1702 -0.0446 5 11 4
H22 -0.2366 -0.1817 -0.2108 -9 33 -66
H23 -0.2159 -0.3337 -0.2999 -11 35 -62
H24 -0.1666 -0.3196 -0.1377 282 -1799 3061

## C#CC(=O)CCC(=O)CO

atom x y z Fx Fy Fz
C1 -0.1770 0.3750 0.0572 -874 3072 163
C2 -0.1439 0.2591 0.0540 39 -163 -11
C3 -0.1033 0.1197 0.0452 10 -13 44
O4 -0.0943 0.0500 0.1440 -1 27 -47
C5 -0.0737 0.0683 -0.0936 -17 26 3
C6 -0.0311 -0.0771 -0.0898 19 -5 14
C7 0.1007 -0.0941 -0.0181 17 52 -19
O8 0.1874 -0.0092 -0.0212 -31 -39 0
C9 0.1235 -0.2222 0.0576 15 -11 0
O10 0.2538 -0.2303 0.1072 -9 -20 6
H11 -0.2090 0.4872 0.0634 833 -2930 -160
H12 0.0048 0.1309 -0.1362 -1 -3 4
H13 -0.1627 0.0829 -0.1551 5 -4 2
H14 -0.0173 -0.1146 -0.1914 4 -2 0
H15 -0.1067 -0.1392 -0.0419 -3 -5 1
H16 0.0495 -0.2250 0.1384 -6 1 3
H17 0.1026 -0.3067 -0.0088 -3 1 -1
H18 0.2938 -0.1442 0.0892 7 15 -3